Ladder of single atoms of Si, Si17, calculated

Start (Å):
Si (0.09, -0.09, -0.02); Si (0.02, 2.24, 0.07); Si (0.01, 4.46, 0.07); Si (-0.02, 6.69, -0.03); Si (0.18, 8.88, -0.06); Si (-0.07, 11.21, -0.07); Si (-0.02, 13.41, -0.01); Si (4.72, 0.02, -0.09); Si (4.64, 2.20, 0.04); Si (4.73, 4.46, -0.03); Si (4.78, 6.70, 0.04); Si (4.73, 8.93, -0.00); Si (4.58, 11.10, 0.05); Si (4.77, 13.47, 0.03); Si (2.29, 2.54, -0.01); Si (2.28, 7.00, -0.00); Si (2.36, 11.33, 0.00)

Relaxed: Si17
Energy released: 16.4 eV, ±2%

Relaxed positions (Å):
Si (1.13, 2.91, 2.00); Si (0.58, 4.70, 0.46); Si (1.52, 5.45, -1.62); Si (1.04, 7.80, -1.41); Si (2.25, 6.46, 0.56); Si (-0.18, 7.38, 0.93); Si (0.01, 9.60, -0.40); Si (2.89, 4.55, 1.98); Si (4.55, 3.96, 0.31); Si (3.86, 5.76, -1.11); Si (5.21, 7.56, -1.92); Si (4.07, 8.13, 0.01); Si (3.63, 9.93, 1.47); Si (2.39, 10.04, -0.59); Si (2.46, 3.02, 0.09); Si (3.10, 8.62, -2.32); Si (1.60, 8.69, 1.51)